# Computed reaction enthalpies from bond strengths (isolated molecules, 298.15 K, bond dissociation enthalpies in kcal/mol, ±0.6 kcal/mol)

CS(=O)(=O)CCc1cccc(C#N)c1 + ammonia (N) → CS(=O)(=O)CCN + benzonitrile (N#Cc1ccccc1)
Broken: C-C in CS(=O)(=O)CCc1cccc(C#N)c1 103.1, N-H in ammonia (N) 107.2
Formed: C-N in CS(=O)(=O)CCN 85.4, C-H in benzonitrile (N#Cc1ccccc1) 113.4
ΔH = 210.3 - 198.8 = 11.5 kcal/mol